## Computed bonds broken and formed (gas phase, 298.15 K, bond dissociation enthalpies in kJ/mol, from a machine-learned potential, ±3 kJ/mol)

CCNc1c(C(F)F)cnn1C(N)=O + ClCl (chlorine) → CCNc1c(C(F)(F)Cl)cnn1C(N)=O + Cl (hydrogen chloride); broken C-H in CCNc1c(C(F)F)cnn1C(N)=O 406, Cl-Cl in ClCl (chlorine) 242; formed C-Cl in CCNc1c(C(F)(F)Cl)cnn1C(N)=O 338, H-Cl in Cl (hydrogen chloride) 431; ΔH 648 - 769 = -121 kJ/mol